**Deprotonation enthalpies, calculated (gas phase, 298.15 K, ±0.02 eV)**

**CC(=O)OCC(=O)OCO**

ion formed: atom | deprotonation enthalpy (eV)
- CC(=O)O[CH-]C(=O)OCO: C | 15.423
- [CH2-]C(=O)OCC(=O)OCO: C | 15.707

**CC(=O)OCC(=O)OCS**

- CC(=O)OCC(=O)OC[S-]: S | 14.818
- CC(=O)O[CH-]C(=O)OCS: C | 15.567
- [CH2-]C(=O)OCC(=O)OCS: C | 15.739

**CC(=O)OCC(=O)OCc1ccccc1**

- CC(=O)O[CH-]C(=O)OCc1ccccc1: C | 15.644
- [CH2-]C(=O)OCC(=O)OCc1ccccc1: C | 15.693

**CC(=O)OCOC(=O)CC(C)(C)C**

- CC(=O)OCOC(=O)[CH-]C(C)(C)C: C | 15.654
- [CH2-]C(=O)OCOC(=O)CC(C)(C)C: C | 15.667

**CC(=O)OCOC(=O)CC1CC1**

- CC(=O)OCOC(=O)[CH-]C1CC1: C | 15.651
- [CH2-]C(=O)OCOC(=O)CC1CC1: C | 15.757

**CC(=O)OCOC(=O)CC1CCC1**

- CC(=O)OCOC(=O)[CH-]C1CCC1: C | 15.580
- [CH2-]C(=O)OCOC(=O)CC1CCC1: C | 15.599